## Calculated conformers (gas phase, atoms numbered as in the SMILES, hydrogens last, ±0.4 kJ/mol)

### CN(C)c1nc2ccc(C=O)cc2[nH]1

| conformer | shape | relative energy (kJ/mol) |
| --- | --- | --- |
| 1 | C1-N2-C4-N5 -162°; C8-C9-C10-O11 -180° | 0.0 |
| 2 | C1-N2-C4-N5 16°; C8-C9-C10-O11 0° | 3.5 |

### CN(C)c1nc2ccc(CO)cc2[nH]1

| conformer | shape | relative energy (kJ/mol) |
| --- | --- | --- |
| 1 | C1-N2-C4-N5 158°; C8-C9-C10-O11 114°; C9-C10-O11-H25 -50° | 0.0 |
| 2 | C1-N2-C4-N5 154°; C8-C9-C10-O11 -165°; C9-C10-O11-H25 -175° | 4.9 |
| 3 | C1-N2-C4-N5 157°; C8-C9-C10-O11 -56°; C9-C10-O11-H25 172° | 7.6 |

### CN(C)c1nc2ccc(S(C)(=O)=O)cc2[nH]1

| conformer | shape | relative energy (kJ/mol) |
| --- | --- | --- |
| 1 | C1-N2-C4-N5 161°; C8-C9-S10-C11 84° | 0.0 |
| 2 | C1-N2-C4-N5 16°; C8-C9-S10-C11 -83° | 0.2 |

### COC(=O)c1ccc2nc(C#N)[nH]c2c1

| conformer | shape | relative energy (kJ/mol) |
| --- | --- | --- |
| 1 | C1-O2-C3-O4 0°; O2-C3-C5-C6 0° | 0.0 |
| 2 | C1-O2-C3-O4 0°; O2-C3-C5-C6 180° | 0.9 |

### COC(=O)c1ccc2nc(C(C)(C)C)[nH]c2c1

| conformer | shape | relative energy (kJ/mol) |
| --- | --- | --- |
| 1 | C1-O2-C3-O4 0°; O2-C3-C5-C6 -1°; N9-C10-C11-C12 161° | 0.0 |
| 2 | C1-O2-C3-O4 0°; O2-C3-C5-C6 0°; N9-C10-C11-C12 141° | 0.6 |
| 3 | C1-O2-C3-O4 0°; O2-C3-C5-C6 180°; N9-C10-C11-C12 0° | 1.8 |

### COC(=O)c1ccc2nc(C(C)=O)[nH]c2c1

| conformer | shape | relative energy (kJ/mol) |
| --- | --- | --- |
| 1 | C1-O2-C3-O4 0°; O2-C3-C5-C6 0°; N9-C10-C11-C12 1° | 0.0 |
| 2 | C1-O2-C3-O4 0°; O2-C3-C5-C6 -180°; N9-C10-C11-C12 0° | 0.4 |
| 3 | C1-O2-C3-O4 0°; O2-C3-C5-C6 0°; N9-C10-C11-C12 180° | 33.8 |